**Calculated enthalpies of isomers (isolated molecules, 298.15 K)**

C7H12F2O (±0.8 kJ/mol):

isomer,ΔH relative to the lowest isomer listed (kJ/mol)
OCC[C@H]1CC[C@@H]1C(F)F,0.0
OCC[C@H]1CC[C@H]1C(F)F,5.0

C5H10BN3O2 (±2 kJ/mol):

isomer,ΔH relative to the lowest isomer listed (kJ/mol)
CN(C)c1nc(B(O)O)c[nH]1,0.0
C[C@H]1NC[C@](C#N)(B(O)O)N1,45.4

C9H12O2S (±2 kJ/mol):

isomer,ΔH relative to the lowest isomer listed (kJ/mol)
C[C@H](c1ccccc1)S(C)(=O)=O,0.0
CSc1cccc(OCCO)c1,50.4
CSCOc1cccc(CO)c1,59.1
COCOc1cccc(SC)c1,73.6
COc1cccc(OCSC)c1,85.5
CO[C@H](c1ccccc1)[S@](C)=O,114.8

C9H10O5 (±3 kJ/mol):

isomer,ΔH relative to the lowest isomer listed (kJ/mol)
O=C(CCO)OC(=O)Cc1ccco1,0.0
CC#CCC(=O)OC(=O)CCC(=O)O,11.2
C#CCCC(=O)OC(=O)CCC(=O)O,25.7
COCC(=O)OC(=O)Cc1ccco1,53.4
CC#CCC(=O)OC(=O)COC(C)=O,59.3

C11H13F3N4O (±1.2 kJ/mol):

isomer,ΔH relative to the lowest isomer listed (kJ/mol)
FC(F)(F)[C@H]1C[C@@H]1NC[C@@H]1COc2nncnc2C1,0.0
FC(F)(F)[C@H]1C[C@@H]1NC[C@H]1COc2nncnc2C1,0.3
FC(F)(F)[C@H]1C[C@H]1NC[C@H]1COc2nncnc2C1,6.6
FC(F)(F)[C@H]1C[C@H]1NC[C@@H]1COc2nncnc2C1,7.6

C15H28F2N2OS (±1.3 kJ/mol):

isomer,ΔH relative to the lowest isomer listed (kJ/mol)
CO[C@]12CC[C@@H](C(F)F)CN[C@H](C(C)C)[C@H]1CN[C@@H](C)S2,0.0
CO[C@]12CC[C@H](C(F)F)CN[C@H](C(C)C)[C@@H]1CN[C@H](C)S2,8.4
CO[C@]12CC[C@H](C(F)F)CN[C@@H](C(C)C)[C@@H]1CN[C@@H](C)S2,9.1
CO[C@]12CC[C@H](C(F)F)CN[C@H](C(C)C)[C@H]1CN[C@H](C)S2,11.6